Proton affinities, calculated (gas phase, 298.15 K, from a machine-learned potential, ±0.02 eV)

Fc1csc(-c2ccccc2)n1:

ion formed: atom, proton affinity (eV)
Fc1csc(-c2ccccc2)[nH+]1: N, 9.260

CSCNC(=O)OCc1ccccc1:

CSCNC(=[OH+])OCc1ccccc1: O, 9.232
C[SH+]CNC(=O)OCc1ccccc1: S, 8.899
CSCNC(=O)[OH+]Cc1ccccc1: O, 8.373

CC(=O)OC1CCCC(S)N1:

CC(=O)OC1CCCC(S)[NH2+]1: N, 9.563

NC1COC(O)C1:

[NH3+]C1COC(O)C1: N, 9.664
NC1C[OH+]C(O)C1: O, 8.803

C=CC(O)C(C)(C1CC(C#N)C1)n1cccn1:

C=CC(O)C(C)(C1CC(C#N)C1)n1ccc[nH+]1: N, 9.701
C=CC(O)C(C)(C1CC(C#[NH+])C1)n1cccn1: N, 8.671

C=COC(C=CC(=O)O)CC#N:

C=COC(C=CC(O)=[OH+])CC#N: O, 8.515
C=COC(C=CC(=O)O)CC#[NH+]: N, 8.428
C=COC(C=CC(=O)[OH2+])CC#N: O, 7.938